## Bond dissociation enthalpy by substituent (calculated, gas phase, 298.15 K, from a machine-learned potential, ±0.02 eV)

substituent: molecule, product, bond dissociation enthalpy (eV)
- vinyl: C=CCC(C)COC(C)=O, C=C[CH]C(C)COC(C)=O + [H], 3.677
- phenyl: CC(=O)OCC(C)Cc1ccccc1, CC(=O)OCC(C)[CH]c1ccccc1 + [H], 3.809
- ethynyl: C#CCC(C)COC(C)=O, C#C[CH]C(C)COC(C)=O + [H], 3.893
- dimethylamino: CC(=O)OCC(C)CN(C)C, CC(=O)OCC(C)[CH]N(C)C + [H], 3.961
- formyl: CC(=O)OCC(C)CC=O, CC(=O)OCC(C)[CH]C=O + [H], 3.975
- acetyl: CC(=O)CC(C)COC(C)=O, CC(=O)[CH]C(C)COC(C)=O + [H], 3.987
- amino: CC(=O)OCC(C)CN, CC(=O)OCC(C)[CH]N + [H], 3.990
- acetamido: CC(=O)NCC(C)COC(C)=O, CC(=O)N[CH]C(C)COC(C)=O + [H], 3.995
- methylthio: CSCC(C)COC(C)=O, CS[CH]C(C)COC(C)=O + [H], 4.045
- cyano: CC(=O)OCC(C)CC#N, CC(=O)OCC(C)[CH]C#N + [H], 4.045
- methoxycarbonyl: COC(=O)CC(C)COC(C)=O, COC(=O)[CH]C(C)COC(C)=O + [H], 4.096
- mercapto: CC(=O)OCC(C)CS, CC(=O)OCC(C)[CH]S + [H], 4.102
- carbamoyl: CC(=O)OCC(C)CC(N)=O, CC(=O)OCC(C)[CH]C(N)=O + [H], 4.128
- carboxy: CC(=O)OCC(C)CC(=O)O, CC(=O)OCC(C)[CH]C(=O)O + [H], 4.144
- methoxy: COCC(C)COC(C)=O, CO[CH]C(C)COC(C)=O + [H], 4.152
- nitro: CC(=O)OCC(C)C[N+](=O)[O-], CC(=O)OCC(C)[CH][N+](=O)[O-] + [H], 4.210
- cyclopropyl: CC(=O)OCC(C)CC1CC1, CC(=O)OCC(C)[CH]C1CC1 + [H], 4.218
- hydroxy: CC(=O)OCC(C)CO, CC(=O)OCC(C)[CH]O + [H], 4.236
- aminomethyl: CC(=O)OCC(C)CCN, CC(=O)OCC(C)[CH]CN + [H], 4.240
- tert-butyl: CC(=O)OCC(C)CC(C)(C)C, CC(=O)OCC(C)[CH]C(C)(C)C + [H], 4.242
- benzyl: CC(=O)OCC(C)CCc1ccccc1, CC(=O)OCC(C)[CH]Cc1ccccc1 + [H], 4.260
- hydroxymethyl: CC(=O)OCC(C)CCO, CC(=O)OCC(C)[CH]CO + [H], 4.261
- chloro: CC(=O)OCC(C)CCl, CC(=O)OCC(C)[CH]Cl + [H], 4.268
- methyl: CCC(C)COC(C)=O, C[CH]C(C)COC(C)=O + [H], 4.272
- isopropyl: CC(=O)OCC(C)CC(C)C, CC(=O)OCC(C)[CH]C(C)C + [H], 4.280
- acetoxy: CC(=O)OCC(C)COC(C)=O, CC(=O)O[CH]C(C)COC(C)=O + [H], 4.280
- ethyl: CCCC(C)COC(C)=O, CC[CH]C(C)COC(C)=O + [H], 4.287
- bromo: CC(=O)OCC(C)CBr, CC(=O)OCC(C)[CH]Br + [H], 4.314
- methylsulfonyl: CC(=O)OCC(C)CS(C)(=O)=O, CC(=O)OCC(C)[CH]S(C)(=O)=O + [H], 4.347
- fluoro: CC(=O)OCC(C)CF, CC(=O)OCC(C)[CH]F + [H], 4.362
- trifluoromethyl: CC(=O)OCC(C)CC(F)(F)F, CC(=O)OCC(C)[CH]C(F)(F)F + [H], 4.396
- H: CC(=O)OCC(C)C, [CH2]C(C)COC(C)=O + [H], 4.418

- phenyl: CC(C)CCc1ccccc1, CC(C)C[CH]c1ccccc1 + [H], 3.797
- ethynyl: C#CCCC(C)C, C#C[CH]CC(C)C + [H], 3.845
- formyl: CC(C)CCC=O, CC(C)C[CH]C=O + [H], 3.894
- azido: CC(C)CCN=[N+]=[N-], CC(C)C[CH]N=[N+]=[N-] + [H], 3.899
- dimethylamino: CC(C)CCN(C)C, CC(C)C[CH]N(C)C + [H], 3.982
- methylthio: CSCCC(C)C, CS[CH]CC(C)C + [H], 4.011
- carbamoyl: CC(C)CCC(N)=O, CC(C)C[CH]C(N)=O + [H], 4.060
- peroxycarboxy: CC(C)CCC(=O)OO, CC(C)C[CH]C(=O)OO + [H], 4.060
- chloro: CC(C)CCCl, CC(C)C[CH]Cl + [H], 4.209
- dimethoxyphosphoryl: COP(=O)(CCC(C)C)OC, COP(=O)([CH]CC(C)C)OC + [H], 4.264
- fluoro: CC(C)CCF, CC(C)C[CH]F + [H], 4.273
- allyl: C=CCCCC(C)C, C=CC[CH]CC(C)C + [H], 4.276
- 2-hydroxyethyl: CC(C)CCCCO, CC(C)C[CH]CCO + [H], 4.279
- 2-oxopropyl: CC(=O)CCCC(C)C, CC(=O)C[CH]CC(C)C + [H], 4.280
- isopropyl: CC(C)CCC(C)C, CC(C)[CH]CC(C)C + [H], 4.282
- hydroxymethyl: CC(C)CCCO, CC(C)C[CH]CO + [H], 4.286
- methylsulfonyloxy: CC(C)CCOS(C)(=O)=O, CC(C)C[CH]OS(C)(=O)=O + [H], 4.313
- cyanomethyl: CC(C)CCCC#N, CC(C)C[CH]CC#N + [H], 4.318
- propargyl: C#CCCCC(C)C, C#CC[CH]CC(C)C + [H], 4.325
- H: CCC(C)C, [CH2]CC(C)C + [H], 4.388